Computed positions (Å), relaxed positions (Å), forces (eV/Å, ±0.009) and work on the way back, half of force times distance (eV), distorted molecules. Atoms in the order of the SMILES, hydrogens last

## C=CC[C@](O)(CC#CC)OC

atom  x (Å)   y (Å)   z (Å)   x0 (Å)  y0 (Å)  z0 (Å)  Fx (eV/Å)  Fy (eV/Å)  Fz (eV/Å)  work (eV)
C1    1.251   -1.704  3.105   1.275   -1.713  3.121   -0.380     -1.372     2.443      0.021
C2    1.497   -1.008  2.058   1.500   -1.024  2.003   -0.618     -0.156     -4.695     0.129
C3    1.068   -1.469  0.630   1.075   -1.478  0.643   0.609      0.209      1.002      0.008
C4    0.182   -0.469  -0.109  0.206   -0.468  -0.103  0.747      0.330      -0.087     0.009
O5    -0.169  -1.126  -1.297  -0.180  -1.112  -1.289  -1.046     1.504      -1.238     0.011
C6    0.971   0.822   -0.411  0.966   0.829   -0.413  -0.756     0.617      1.218      0.003
C7    0.209   1.658   -1.324  0.233   1.655   -1.369  -0.273     0.577      -1.152     0.022
C8    -0.382  2.261   -2.201  -0.399  2.277   -2.188  0.348      -0.464     0.838      -0.001
C9    -1.143  3.064   -3.147  -1.161  3.063   -3.155  -1.031     -0.715     -0.646     0.012
O10   -0.950  -0.021  0.600   -0.913  -0.051  0.644   0.228      -0.488     0.156      0.015
C11   -1.817  -1.064  1.031   -1.789  -1.090  1.046   1.311      0.233      1.845      0.029
H12   1.582   -1.365  4.052   1.615   -1.356  4.082   0.247      0.280      0.827      0.018
H13   0.735   -2.647  3.129   0.746   -2.657  3.099   -0.175     -0.184     -0.352     0.005
H14   2.017   -0.101  2.048   2.038   -0.085  2.068   0.721      1.197      0.477      0.022
H15   0.510   -2.388  0.727   0.525   -2.417  0.714   -0.080     -0.373     -0.023     0.005
H16   1.956   -1.688  -0.016  1.946   -1.672  0.014   -0.694     0.280      0.558      0.014
H17   -0.591  -0.415  -1.887  -0.577  -0.436  -1.853  0.852      -1.446     1.168      0.041
H18   1.109   1.381   0.548   1.120   1.377   0.515   -0.051     -0.506     -0.680     0.012
H19   1.941   0.599   -0.814  1.941   0.568   -0.827  0.407      -0.222     -0.255     0.005
H20   -2.226  3.085   -2.872  -2.211  3.106   -2.872  0.908      0.195      -0.067     0.009
H21   -0.739  4.059   -3.214  -0.781  4.083   -3.202  -0.020     0.450      0.087      0.006
H22   -1.112  2.635   -4.168  -1.091  2.629   -4.149  0.126      0.134      0.548      0.006
H23   -1.378  -1.658  1.889   -1.367  -1.666  1.872   -0.324     0.720      -0.804     0.002
H24   -2.698  -0.571  1.390   -2.700  -0.605  1.383   -0.518     0.084      0.013      -0.001
H25   -2.003  -1.732  0.246   -2.019  -1.755  0.215   -0.539     -0.884     -1.182     0.033

Sum of the work: 0.436 eV. Energy above the relaxed shape: 0.440 eV

## CC(C)(C)/C=C/C=N\C1CC1

atom  x (Å)   y (Å)   z (Å)   x0 (Å)  y0 (Å)  z0 (Å)  Fx (eV/Å)  Fy (eV/Å)  Fz (eV/Å)  work (eV)
C1    -0.756  -1.781  -1.555  -0.781  -1.783  -1.555  -1.120     -0.680     -0.603     0.015
C2    0.689   -1.916  -1.146  0.677   -1.885  -1.123  -0.118     0.634      1.954      0.033
C3    1.561   -1.874  -2.357  1.582   -1.836  -2.359  1.026      2.485      0.434      0.058
C4    0.892   -3.232  -0.366  0.902   -3.214  -0.394  2.312      1.269      -0.668     0.032
C5    1.091   -0.777  -0.182  1.080   -0.770  -0.200  -0.171     0.093      -0.346     0.004
C6    0.284   0.222   0.252   0.310   0.228   0.253   2.234      -0.688     0.093      0.027
C7    0.818   1.241   1.147   0.859   1.239   1.156   1.146      -0.778     0.256      0.025
N8    0.257   2.230   1.706   0.283   2.249   1.689   -0.211     0.799      -0.119     0.006
C9    -1.098  2.550   1.419   -1.087  2.523   1.435   0.135      -0.532     0.629      0.013
C10   -1.453  4.002   1.439   -1.456  3.983   1.418   -0.506     -0.156     -0.430     0.007
C11   -1.836  3.140   2.606   -1.844  3.132   2.587   -0.184     -0.012     -0.809     0.008
H12   -1.455  -1.836  -0.704  -1.452  -1.835  -0.698  0.342      0.032      -0.176     0.000
H13   -1.036  -2.639  -2.233  -1.026  -2.608  -2.224  0.272      0.911      0.522      0.018
H14   -0.955  -0.832  -2.081  -0.972  -0.851  -2.087  0.141      -0.425     0.095      0.003
H15   1.340   -2.680  -2.979  1.356   -2.669  -3.025  -0.256     -1.248     -1.254     0.020
H16   1.397   -0.889  -2.877  1.437   -0.907  -2.908  0.178      -1.061     0.205      0.010
H17   2.618   -1.900  -2.056  2.633   -1.903  -2.074  -0.206     -0.120     -0.220     0.001
H18   0.277   -3.242  0.478   0.267   -3.284  0.489   -0.975     -0.221     1.286      0.017
H19   1.967   -3.319  -0.035  1.941   -3.313  -0.076  -1.045     0.089      -0.274     0.019
H20   0.697   -4.040  -1.016  0.669   -4.051  -1.054  -0.367     -1.121     -0.606     0.023
H21   2.146   -0.781  0.149   2.119   -0.798  0.125   -0.578     -0.049     -0.161     0.010
H22   -0.699  0.259   -0.062  -0.726  0.292   -0.046  -1.822     0.102      -0.528     0.022
H23   1.883   1.070   1.416   1.910   1.107   1.408   -0.617     0.170      -0.129     -0.005
H24   -1.656  1.879   0.775   -1.650  1.874   0.776   -0.076     0.188      0.002      -0.001
H25   -0.619  4.660   1.571   -0.640  4.674   1.555   0.111      0.298      0.007      0.001
H26   -2.237  4.307   0.743   -2.227  4.292   0.728   0.338      0.049      0.297      -0.001
H27   -1.268  3.279   3.500   -1.284  3.257   3.500   0.116      -0.128     0.330      0.000
H28   -2.867  2.844   2.689   -2.880  2.855   2.700   -0.101     0.103      0.212      0.002

Sum of the work: 0.368 eV. Energy above the relaxed shape: 0.363 eV